## Geometry and vibrations, calculated (isolated molecules, Å, at the energy minimum)

### C=CC[C@](O)(Cl)C#N, C5H6ClNO

14
C=CC[C@](O)(Cl)C#N
H -2.661 1.414 -0.979
Cl 1.436 -1.317 -1.562
N 2.958 -1.132 1.699
C -1.924 1.067 -0.270
H -0.318 -1.646 0.658
O 1.423 1.018 -0.329
H 0.629 1.363 -0.759
H -1.764 1.665 0.618
H -0.281 -0.055 1.435
C 2.211 -0.759 0.901
C 1.196 -0.313 -0.064
H -1.436 -0.657 -1.360
C -0.213 -0.577 0.480
C -1.256 -0.071 -0.467

Harmonic vibrations (cm^-1): 86, 100, 144, 174, 246, 321, 368, 421, 452, 454, 492, 561, 618, 702, 892, 942, 960, 968, 1030, 1055, 1140, 1193, 1278, 1315, 1334, 1424, 1458, 1484, 1688, 2302, 3063, 3124, 3145, 3180, 3242, 3734
Zero-point energy: 269.7 kJ/mol
Entropy at 298.15 K (vibrations below 60 cm^-1 counted as 60): 381.8 J/(mol K)
Rotational constants (GHz): 2.489, 1.274, 1.038

### CC(=O)CO/C=C/CC#N, C7H9NO2

19
CC(=O)CO/C=C/CC#N
C -0.546 3.291 -0.041
H -0.788 -2.606 -1.961
H -1.577 -2.687 -0.358
C 0.482 -1.523 1.105
O 1.484 -2.323 -0.883
H -1.325 -1.130 -1.120
O -0.554 -0.612 1.417
C 0.545 1.067 0.085
C -0.429 0.629 0.885
H 0.319 -2.386 1.750
N -1.458 3.916 0.296
H 1.465 -1.102 1.320
C 0.450 -2.010 -0.339
H 1.361 0.431 -0.225
C 0.593 2.473 -0.454
H 0.617 2.460 -1.545
H -1.250 1.261 1.192
H 1.505 2.975 -0.129
C -0.895 -2.124 -0.995

Harmonic vibrations (cm^-1): 39, 55, 83, 121, 127, 205, 213, 259, 332, 355, 361, 436, 491, 531, 595, 692, 786, 794, 884, 896, 961, 984, 1000, 1029, 1065, 1109, 1207, 1243, 1270, 1289, 1323, 1353, 1374, 1391, 1400, 1468, 1479, 1483, 1489, 1714, 1780, 2302, 3050, 3052, 3057, 3086, 3116, 3122, 3170, 3201, 3207
Zero-point energy: 395.0 kJ/mol
Entropy at 298.15 K (vibrations below 60 cm^-1 counted as 60): 432.3 J/(mol K)
Rotational constants (GHz): 2.735, 0.640, 0.608

### CC(=O)CO/C=C\CC#N, C7H9NO2

19
CC(=O)CO/C=C\CC#N
H 1.876 -0.879 0.789
C 1.293 -0.577 -0.074
N -2.416 -1.759 -1.884
C -1.467 0.713 1.218
H 0.469 -1.487 -3.114
C -0.243 1.236 1.910
H 1.882 1.150 1.681
C -1.315 -1.442 -2.041
H -1.667 1.291 0.316
C 0.910 -1.441 -1.011
O -0.213 1.538 3.081
C 0.085 -1.036 -2.200
H -1.307 -0.317 0.897
C 1.019 1.436 1.078
H -2.312 0.760 1.897
O 1.003 0.749 -0.162
H 1.193 -2.477 -0.899
H 1.099 2.496 0.843
H 0.112 0.045 -2.324

Harmonic vibrations (cm^-1): 9, 32, 39, 79, 168, 180, 194, 258, 348, 358, 412, 450, 489, 518, 597, 679, 758, 779, 867, 919, 943, 947, 981, 1006, 1082, 1112, 1160, 1231, 1262, 1281, 1316, 1329, 1369, 1398, 1428, 1467, 1473, 1478, 1481, 1726, 1780, 2296, 3047, 3053, 3073, 3116, 3119, 3125, 3161, 3171, 3220
Zero-point energy: 393.4 kJ/mol
Entropy at 298.15 K (vibrations below 60 cm^-1 counted as 60): 437.2 J/(mol K)
Rotational constants (GHz): 2.213, 0.766, 0.616